Calculated conformers (isolated molecules, atoms numbered as in the SMILES, hydrogens last, ±0.1 kcal/mol)

**OCCC(F)(F)[C@@H]1CC[C@@H](Cl)S[C@H]1/C=N\O**

conformer: shape | energy above the lowest (kcal/mol)
1: H17-O1-C2-C3 136°; O1-C2-C3-C4 -86°; C2-C3-C4-F5 -169°; C3-C4-C7-C8 57°; S12-C13-C14-N15 -101°; C4 on C7 equatorial; Cl11 on C10 equatorial; C14 on C13 equatorial; hydrogen bond O1-H···O16 2.03 Å | 0.00
2: H17-O1-C2-C3 54°; O1-C2-C3-C4 80°; C2-C3-C4-F5 67°; C3-C4-C7-C8 82°; S12-C13-C14-N15 -112°; C4 on C7 equatorial; Cl11 on C10 equatorial; C14 on C13 equatorial | 0.30
3: H17-O1-C2-C3 -57°; O1-C2-C3-C4 77°; C2-C3-C4-F5 -52°; C3-C4-C7-C8 -168°; S12-C13-C14-N15 -151°; C4 on C7 axial; Cl11 on C10 axial; C14 on C13 axial | 1.31
4: H17-O1-C2-C3 63°; O1-C2-C3-C4 -77°; C2-C3-C4-F5 -55°; C3-C4-C7-C8 -53°; S12-C13-C14-N15 -97°; C4 on C7 equatorial; Cl11 on C10 equatorial; C14 on C13 equatorial | 2.21
5: H17-O1-C2-C3 -46°; O1-C2-C3-C4 -48°; C2-C3-C4-F5 78°; C3-C4-C7-C8 -59°; S12-C13-C14-N15 -94°; C4 on C7 equatorial; Cl11 on C10 equatorial; C14 on C13 equatorial | 2.83

**OCCC(F)(F)[C@@H]1CC[C@H](Cl)S[C@@H]1/C=N/O**

1: H17-O1-C2-C3 -108°; O1-C2-C3-C4 89°; C2-C3-C4-F5 153°; C3-C4-C7-C8 -174°; S12-C13-C14-N15 109°; C4 on C7 equatorial; Cl11 on C10 axial; C14 on C13 axial; hydrogen bond O1-H···N15 1.95 Å | 0.00
2: H17-O1-C2-C3 179°; O1-C2-C3-C4 78°; C2-C3-C4-F5 178°; C3-C4-C7-C8 -63°; S12-C13-C14-N15 106°; C4 on C7 equatorial; Cl11 on C10 axial; C14 on C13 axial | 0.69
3: H17-O1-C2-C3 64°; O1-C2-C3-C4 -79°; C2-C3-C4-F5 50°; C3-C4-C7-C8 -71°; S12-C13-C14-N15 108°; C4 on C7 equatorial; Cl11 on C10 axial; C14 on C13 axial | 1.44
4: H17-O1-C2-C3 179°; O1-C2-C3-C4 177°; C2-C3-C4-F5 55°; C3-C4-C7-C8 53°; S12-C13-C14-N15 111°; C4 on C7 equatorial; Cl11 on C10 axial; C14 on C13 axial | 1.60
5: H17-O1-C2-C3 69°; O1-C2-C3-C4 179°; C2-C3-C4-F5 58°; C3-C4-C7-C8 54°; S12-C13-C14-N15 111°; C4 on C7 equatorial; Cl11 on C10 axial; C14 on C13 axial | 1.67

**OCC[C@@H](F)Sc1ccccc1**

1: H13-O1-C2-C3 -172°; O1-C2-C3-C4 62°; C2-C3-C4-F5 59°; C3-C4-S6-C7 -50°; C4-S6-C7-C8 113° | 0.00
2: H13-O1-C2-C3 -55°; O1-C2-C3-C4 74°; C2-C3-C4-F5 166°; C3-C4-S6-C7 -55°; C4-S6-C7-C8 108° | 0.03
3: H13-O1-C2-C3 -172°; O1-C2-C3-C4 65°; C2-C3-C4-F5 60°; C3-C4-S6-C7 164°; C4-S6-C7-C8 -127° | 0.20
4: H13-O1-C2-C3 -58°; O1-C2-C3-C4 79°; C2-C3-C4-F5 169°; C3-C4-S6-C7 160°; C4-S6-C7-C8 60° | 0.39
5: H13-O1-C2-C3 -53°; O1-C2-C3-C4 72°; C2-C3-C4-F5 -62°; C3-C4-S6-C7 162°; C4-S6-C7-C8 -120° | 0.76

**OCC[C@@H](O)[C@H](B(O)OCO)C(F)(F)c1cnc2nnoc2c1F**

1: H25-O1-C2-C3 -174°; O1-C2-C3-C4 -167°; C2-C3-C4-O5 174°; C3-C4-O5-H31 -57°; C3-C4-C6-B7 -70°; hydrogen bond O8-H···O5 1.84 Å; hydrogen bond O11-H···O8 2.21 Å | 0.00
2: H25-O1-C2-C3 58°; O1-C2-C3-C4 61°; C2-C3-C4-O5 164°; C3-C4-O5-H31 72°; C3-C4-C6-B7 73° | 3.16
3: H25-O1-C2-C3 -178°; O1-C2-C3-C4 -176°; C2-C3-C4-O5 170°; C3-C4-O5-H31 -56°; C3-C4-C6-B7 -92° | 7.67
4: H25-O1-C2-C3 -175°; O1-C2-C3-C4 -175°; C2-C3-C4-O5 -60°; C3-C4-O5-H31 -63°; C3-C4-C6-B7 -170° | 9.66

**OCC[C@@H](OC1CCC1)c1cccc2ccccc12**

1: H20-O1-C2-C3 -74°; O1-C2-C3-C4 49°; C2-C3-C4-O5 40°; C3-C4-O5-C6 -172°; C4-O5-C6-C7 -90° | 0.00
2: H20-O1-C2-C3 -42°; O1-C2-C3-C4 70°; C2-C3-C4-O5 -58°; C3-C4-O5-C6 -155°; C4-O5-C6-C7 166°; hydrogen bond O1-H···O5 1.95 Å | 0.08
3: H20-O1-C2-C3 -41°; O1-C2-C3-C4 69°; C2-C3-C4-O5 -58°; C3-C4-O5-C6 -149°; C4-O5-C6-C7 177°; hydrogen bond O1-H···O5 1.95 Å | 0.11
4: H20-O1-C2-C3 69°; O1-C2-C3-C4 60°; C2-C3-C4-O5 61°; C3-C4-O5-C6 -170°; C4-O5-C6-C7 68° | 0.37
5: H20-O1-C2-C3 -60°; O1-C2-C3-C4 179°; C2-C3-C4-O5 59°; C3-C4-O5-C6 -174°; C4-O5-C6-C7 69° | 1.25